Calculated bond dissociation enthalpy by substituent (isolated molecules, 298.15 K, machine-learned potential, ±2 kJ/mol)

substituent      molecule                   product                             bond dissociation enthalpy (kJ/mol)
isopropyl        C#CN1CCN(C(C)C)CC1         C#CN1C[CH]N(C(C)C)CC1 + [H]         383.2
tert-butyl       C#CN1CCN(C(C)(C)C)CC1      C#CN1C[CH]N(C(C)(C)C)CC1 + [H]      386.6
H                C#CN1CCNCC1                C#CN1C[CH]NCC1 + [H]                387.5
carbamoyl        C#CN1CCN(C(N)=O)CC1        C#CN1C[CH]N(C(N)=O)CC1 + [H]        388.4
hydroxymethyl    C#CN1CCN(CO)CC1            C#CN1C[CH]N(CO)CC1 + [H]            388.8
ethyl            C#CN1CCN(CC)CC1            C#CN1C[CH]N(CC)CC1 + [H]            389.0
aminomethyl      C#CN1CCN(CN)CC1            C#CN1C[CH]N(CN)CC1 + [H]            389.3
vinyl            C#CN1CCN(C=C)CC1           C#CN1C[CH]N(C=C)CC1 + [H]           389.4
methyl           C#CN1CCN(C)CC1             C#CN1C[CH]N(C)CC1 + [H]             390.4
dimethylamino    C#CN1CCN(N(C)C)CC1         C#CN1C[CH]N(N(C)C)CC1 + [H]         390.5
benzyl           C#CN1CCN(Cc2ccccc2)CC1     C#CN1C[CH]N(Cc2ccccc2)CC1 + [H]     390.9
cyclopropyl      C#CN1CCN(C2CC2)CC1         C#CN1C[CH]N(C2CC2)CC1 + [H]         392.3
methylthio       C#CN1CCN(SC)CC1            C#CN1C[CH]N(SC)CC1 + [H]            393.4
amino            C#CN1CCN(N)CC1             C#CN1C[CH]N(N)CC1 + [H]             393.5
phenyl           C#CN1CCN(c2ccccc2)CC1      C#CN1C[CH]N(c2ccccc2)CC1 + [H]      394.1
methoxycarbonyl  C#CN1CCN(C(=O)OC)CC1       C#CN1C[CH]N(C(=O)OC)CC1 + [H]       395.6
acetyl           C#CN1CCN(C(C)=O)CC1        C#CN1C[CH]N(C(C)=O)CC1 + [H]        395.9
nitro            C#CN1CCN([N+](=O)[O-])CC1  C#CN1C[CH]N([N+](=O)[O-])CC1 + [H]  396.0
formyl           C#CN1CCN(C=O)CC1           C#CN1C[CH]N(C=O)CC1 + [H]           396.8
mercapto         C#CN1CCN(S)CC1             C#CN1C[CH]N(S)CC1 + [H]             397.3
ethynyl          C#CN1CCN(C#C)CC1           C#CN1[CH]CN(C#C)CC1 + [H]           398.0
acetamido        C#CN1CCN(NC(C)=O)CC1       C#CN1C[CH]N(NC(C)=O)CC1 + [H]       398.0
carboxy          C#CN1CCN(C(=O)O)CC1        C#CN1C[CH]N(C(=O)O)CC1 + [H]        398.7
methylsulfonyl   C#CN1CCN(S(C)(=O)=O)CC1    C#CN1C[CH]N(S(C)(=O)=O)CC1 + [H]    400.5
cyano            C#CN1CCN(C#N)CC1           C#CN1C[CH]N(C#N)CC1 + [H]           401.9
methoxy          C#CN1CCN(OC)CC1            C#CN1C[CH]N(OC)CC1 + [H]            403.4
trifluoromethyl  C#CN1CCN(C(F)(F)F)CC1      C#CN1C[CH]N(C(F)(F)F)CC1 + [H]      404.0
hydroxy          C#CN1CCN(O)CC1             C#CN1C[CH]N(O)CC1 + [H]             404.1
acetoxy          C#CN1CCN(OC(C)=O)CC1       C#CN1C[CH]N(OC(C)=O)CC1 + [H]       404.3

substituent     molecule          product                    bond dissociation enthalpy (kJ/mol)
vinyl           C=CCCOC           C=C[CH]COC + [H]           361.6
ethynyl         C#CCCOC           C#C[CH]COC + [H]           378.2
acetyl          COCCC(C)=O        COC[CH]C(C)=O + [H]        389.2
mercapto        COCCS             COC[CH]S + [H]             391.7
hydroxy         COCCO             COC[CH]O + [H]             397.9
silyl           COCC[SiH3]        COC[CH][SiH3] + [H]        407.5
cyclopropyl     COCCC1CC1         COC[CH]C1CC1 + [H]         410.2
2-hydroxyethyl  COCCCCO           COC[CH]CCO + [H]           412.7
methyl          CCCOC             C[CH]COC + [H]             417.3
bromo           COCCBr            COC[CH]Br + [H]            417.6
methylsulfinyl  COCCS(C)=O        COC[CH]S(C)=O + [H]        419.9
nitro           COCC[N+](=O)[O-]  COC[CH][N+](=O)[O-] + [H]  419.9
benzyl          COCCCc1ccccc1     COC[CH]Cc1ccccc1 + [H]     420.2
aminomethyl     COCCCN            COC[CH]CN + [H]            421.2
propargyl       C#CCCCOC          C#CC[CH]COC + [H]          424.2
H               CCOC              [CH2]COC + [H]             428.9